Computed isomers (isolated molecules, 298.15 K):

**C13H19NO (±1 kJ/mol)**

| isomer | relative enthalpy (kJ/mol) |
| --- | --- |
| COC[C@@H]1CC[C@H](c2ccncc2)CC1 | 24.8 |
| COC[C@@H]1CC[C@@H](c2ccncc2)CC1 | 0.0 |

**C6H9NO3 (±0.8 kJ/mol)**

| isomer | relative enthalpy (kJ/mol) |
| --- | --- |
| C=C[C@H](O/C=C/N)C(=O)O | 19.1 |
| C=C[C@H](O/C=C\N)C(=O)O | 0.0 |

**C7H9BrF5NO2 (±1.1 kJ/mol)**

| isomer | relative enthalpy (kJ/mol) |
| --- | --- |
| N[C@]1(OC(F)(F)F)OCCC[C@]1(Br)C(F)F | 2.4 |
| N[C@]1(OC(F)(F)F)OCCC[C@@]1(Br)C(F)F | 0.0 |

**C15H18F3N3O3 (±4 kJ/mol)**

| isomer | relative enthalpy (kJ/mol) |
| --- | --- |
| COC(=O)c1ccc(NN)cc1C(=O)N(C1CCCC1)C(F)(F)F | 93.6 |
| O=CN1CO[C@]2(OC(F)(F)F)NCN(CCc3ccccc3)[C@@H]2C1 | 86.0 |
| CC(=O)Nc1c(N)c(C(=O)NC2CCC2)cc(C(F)(F)F)c1CO | 0.0 |

**C15H28O2 (±1.1 kJ/mol)**

| isomer | relative enthalpy (kJ/mol) |
| --- | --- |
| CO[C@H]1CCCC[C@H](C[C@@H]2CCC[C@@H]2OC)C1 | 13.7 |
| CO[C@H]1CCCC[C@H](C[C@H]2CCC[C@H]2OC)C1 | 6.6 |
| CO[C@H]1CCCC[C@H](C[C@H]2CCC[C@@H]2OC)C1 | 2.2 |
| CO[C@H]1CCCC[C@H](C[C@@H]2CCC[C@H]2OC)C1 | 0.0 |

**C7H14N2O2 (±0.9 kJ/mol)**

| isomer | relative enthalpy (kJ/mol) |
| --- | --- |
| CC(=O)N[C@H]1CO[C@H](CN)C1 | 15.2 |
| CC(=O)N[C@H]1CO[C@@H](CN)C1 | 0.0 |